# Electron affinities of radicals, calculated (isolated molecules, 298.15 K, machine-learned potential, ±0.02 eV)

radical,anion,electron affinity (eV)
COc1nccc([O])n1,COc1nccc([O-])n1,3.378
CSC1=C[N]C(S)=N1,CSc1c[n-]c(S)n1,2.474
CSc1c[nH]c([S])n1,CSc1c[nH]c([S-])n1,2.457